## Isomers of C8H10BN3O3 (calculated, isolated molecules, 298.15 K, ±0.03 eV)

{"isomer": "N#C[C@@H]1CNC[C@@H](B(O)O)c2oncc21", "delta_h_relative_to_the_lowest_isomer_listed_ev": 1.311}
{"isomer": "O=C(Nc1cnccn1)[C@@H]1C[C@H]1B(O)O", "delta_h_relative_to_the_lowest_isomer_listed_ev": 0.000}